Bond lengths and angles (computed, isolated molecules, atoms numbered as in the SMILES, hydrogens last)

CC(C)[C@H]1C[C@H]([C@H](O)CCO)[C@@H](C(C)(C)C)[C@H]2CC[C@H](Cl)[C@@H]2CN1

bond: length (Å)
- C1-C2: 1.527
- C2-C3: 1.526
- C2-C4: 1.539
- C4-C5: 1.539
- C5-C6: 1.534
- C6-C7: 1.533
- C7-O8: 1.426
- C7-C9: 1.534
- C9-C10: 1.517
- C10-O11: 1.433
- C6-C12: 1.562
- C12-C13: 1.562
- C13-C14: 1.534
- C13-C15: 1.532
- C13-C16: 1.535
- C12-C17: 1.543
- C17-C18: 1.534
- C18-C19: 1.549
- C19-C20: 1.533
- C20-Cl21: 1.809
- C20-C22: 1.523
- C22-C23: 1.527
- C23-N24: 1.472
- N24-C4: 1.470
- C22-C17: 1.538

angle: value (degrees)
- C1-C2-C3: 110.2
- C1-C2-C4: 113.8
- C3-C2-C4: 111.3
- C2-C4-C5: 110.4
- C2-C4-N24: 111.2
- C5-C4-N24: 112.3
- C4-C5-C6: 113.8
- C5-C6-C7: 113.7
- C5-C6-C12: 109.6
- C7-C6-C12: 118.3
- C6-C7-O8: 110.0
- C6-C7-C9: 113.6
- O8-C7-C9: 109.2
- C7-C9-C10: 115.2

CC(C)[C@H]1C[C@H]([C@@H](O)CCO)[C@@H](C(C)(C)C)[C@@H]2CC[C@H](Cl)[C@@H]2CN1

bond: length (Å)
- C1-C2: 1.527
- C2-C3: 1.525
- C2-C4: 1.538
- C4-C5: 1.532
- C5-C6: 1.539
- C6-C7: 1.541
- C7-O8: 1.419
- C7-C9: 1.524
- C9-C10: 1.511
- C10-O11: 1.425
- C6-C12: 1.566
- C12-C13: 1.575
- C13-C14: 1.533
- C13-C15: 1.532
- C13-C16: 1.534
- C12-C17: 1.560
- C17-C18: 1.543
- C18-C19: 1.542
- C19-C20: 1.533
- C20-Cl21: 1.791
- C20-C22: 1.536
- C22-C23: 1.523
- C23-N24: 1.457
- N24-C4: 1.471
- C22-C17: 1.550

angle: value (degrees)
- C1-C2-C3: 109.4
- C1-C2-C4: 111.3
- C3-C2-C4: 110.9
- C2-C4-C5: 112.3
- C2-C4-N24: 114.5
- C5-C4-N24: 111.5
- C4-C5-C6: 118.8
- C5-C6-C7: 114.2
- C5-C6-C12: 120.1
- C7-C6-C12: 109.7
- C6-C7-O8: 113.9
- C6-C7-C9: 112.7
- O8-C7-C9: 110.7
- C7-C9-C10: 111.4

CC(C)[C@H]1C[C@](C)(Cl)[C@@]2(F)[C@@H](C)CCS[C@]23NCC[C@]3(F)[C@H]1S

bond: length (Å)
- C1-C2: 1.526
- C2-C3: 1.528
- C2-C4: 1.547
- C4-C5: 1.523
- C5-C6: 1.525
- C6-C7: 1.528
- C6-Cl8: 1.818
- C6-C9: 1.571
- C9-F10: 1.413
- C9-C11: 1.551
- C11-C12: 1.528
- C11-C13: 1.534
- C13-C14: 1.520
- C14-S15: 1.807
- S15-C16: 1.838
- C16-N17: 1.465
- N17-C18: 1.459
- C18-C19: 1.517
- C19-C20: 1.536
- C20-F21: 1.401
- C20-C22: 1.536
- C22-S23: 1.827
- C22-C4: 1.559
- C16-C9: 1.561
- C20-C16: 1.609

angle: value (degrees)
- C1-C2-C3: 110.0
- C1-C2-C4: 114.8
- C3-C2-C4: 110.7
- C2-C4-C5: 109.4
- C2-C4-C22: 117.0
- C5-C4-C22: 112.5
- C4-C5-C6: 119.3
- C5-C6-C7: 106.1
- C5-C6-Cl8: 107.0
- C5-C6-C9: 114.4
- C7-C6-Cl8: 104.9
- C7-C6-C9: 115.4
- Cl8-C6-C9: 108.3
- C6-C9-F10: 107.1

CC(C)[C@H]1C[C@](C)(O)[C@@H]1C#N

bond: length (Å)
- C1-C2: 1.524
- C2-C3: 1.523
- C2-C4: 1.514
- C4-C5: 1.546
- C5-C6: 1.537
- C6-C7: 1.507
- C6-O8: 1.412
- C6-C9: 1.564
- C9-C10: 1.450
- C10#N11: 1.158
- C9-C4: 1.552

angle: value (degrees)
- C1-C2-C3: 111.2
- C1-C2-C4: 110.7
- C3-C2-C4: 110.1
- C2-C4-C5: 119.2
- C2-C4-C9: 117.8
- C5-C4-C9: 87.8
- C4-C5-C6: 89.3
- C5-C6-C7: 119.9
- C5-C6-O8: 106.7
- C5-C6-C9: 87.7
- C7-C6-O8: 111.9
- C7-C6-C9: 117.4
- O8-C6-C9: 110.9
- C6-C9-C10: 115.9

CC(C)[C@H]1C[C@@](C)(O)[C@H]1C#N

bond: length (Å)
- C1-C2: 1.523
- C2-C3: 1.524
- C2-C4: 1.516
- C4-C5: 1.544
- C5-C6: 1.542
- C6-C7: 1.510
- C6-O8: 1.399
- C6-C9: 1.572
- C9-C10: 1.453
- C10#N11: 1.158
- C9-C4: 1.562

angle: value (degrees)
- C1-C2-C3: 111.1
- C1-C2-C4: 110.8
- C3-C2-C4: 109.9
- C2-C4-C5: 119.0
- C2-C4-C9: 119.4
- C5-C4-C9: 88.7
- C4-C5-C6: 89.1
- C5-C6-C7: 113.4
- C5-C6-O8: 118.5
- C5-C6-C9: 88.4
- C7-C6-O8: 106.7
- C7-C6-C9: 111.3
- O8-C6-C9: 117.9
- C6-C9-C10: 110.5

CC(C)[C@H]1C[C@H](/C=N/O)[C@H]1COB(O)C1CC1

bond: length (Å)
- C1-C2: 1.524
- C2-C3: 1.524
- C2-C4: 1.518
- C4-C5: 1.545
- C5-C6: 1.545
- C6-C7: 1.488
- C7=N8: 1.273
- N8-O9: 1.406
- C6-C10: 1.559
- C10-C11: 1.513
- C11-O12: 1.422
- O12-B13: 1.367
- B13-O14: 1.368
- B13-C15: 1.550
- C15-C16: 1.522
- C16-C17: 1.485
- C10-C4: 1.554
- C17-C15: 1.524

angle: value (degrees)
- C1-C2-C3: 110.6
- C1-C2-C4: 110.7
- C3-C2-C4: 110.0
- C2-C4-C5: 119.9
- C2-C4-C10: 120.4
- C5-C4-C10: 88.7
- C4-C5-C6: 88.8
- C5-C6-C7: 115.4
- C5-C6-C10: 88.5
- C7-C6-C10: 112.1
- C6-C7-N8: 121.2
- C7-N8-O9: 110.5
- C6-C10-C11: 111.3
- C6-C10-C4: 87.9